Electron affinities of radicals, computed (isolated molecules, 298.15 K, ±0.03 eV)

| radical | anion | electron affinity (eV) |
| --- | --- | --- |
| C#CC1(CNc2ccccc2C(C)=O)C[N]1 | C#CC1(CNc2ccccc2C(C)=O)C[N-]1 | 1.618 |
| C#CC1(CNc2ccccc2C([CH2])=O)CN1 | C#CC1(CNc2ccccc2C([CH2-])=O)CN1 | 2.488 |
| C#CC1(C[N]c2ccccc2C(C)=O)CN1 | C#CC1(C[N-]c2ccccc2C(C)=O)CN1 | 2.504 |
| C#CC1(CC[O])c2nsnc2CC(N(N)C(=O)O)C1C(C)C | C#CC1(CC[O-])c2nsnc2CC(N(N)C(=O)O)C1C(C)C | 2.534 |
| [C]#CC1(CNc2ccccc2C(C)=O)CN1 | [C-]#CC1(CNc2ccccc2C(C)=O)CN1 | 3.380 |
| [C]#CC1(CCO)c2nsnc2CC(N(N)C(=O)O)C1C(C)C | [C-]#CC1(CCO)c2nsnc2CC(N(N)C(=O)O)C1C(C)C | 3.778 |
| C#CC1(CCO)c2nsnc2CC(N(N)C([O])=O)C1C(C)C | C#CC1(CCO)c2nsnc2CC(N(N)C(=O)[O-])C1C(C)C | 4.071 |